# Conformers (calculated, isolated molecules, atoms numbered as in the SMILES, hydrogens last, ±0.4 kJ/mol)

## CC(=O)Oc1ccc2ccc(Cl)cc2n1

conformer: shape, ΔE (kJ/mol)
- 1: C1-C2-O4-C5 -180°; C2-O4-C5-C6 64°, 0.0
- 2: C1-C2-O4-C5 -32°; C2-O4-C5-C6 151°, 9.9

## C[C@H]1OCC[C@H]1OC(F)(F)F

- 1: C5-C6-O7-C8 -103°; C6-O7-C8-F9 177°, 0.0
- 2: C5-C6-O7-C8 -120°; C6-O7-C8-F9 180°, 0.4
- 3: C5-C6-O7-C8 -93°; C6-O7-C8-F9 177°, 6.2

## C[C@H]1OCC[C@@H]1OC(F)(F)F

- 1: C5-C6-O7-C8 95°; C6-O7-C8-F9 -176°, 0.0
- 2: C5-C6-O7-C8 154°; C6-O7-C8-F9 175°, 0.5
- 3: C5-C6-O7-C8 155°; C6-O7-C8-F9 55°, 6.0
- 4: C5-C6-O7-C8 -29°; C6-O7-C8-F9 70°, 17.4